# Bonds broken and formed (computed, gas phase, 298.15 K, bond dissociation enthalpies in kcal/mol, ±0.5 kcal/mol)

C#Cc1nc(C2CC2)cs1 + ClCl → C#CCl + Clc1nc(C2CC2)cs1
Broken: C-C in C#Cc1nc(C2CC2)cs1 134.8, Cl-Cl in ClCl 57.8
Formed: C-Cl in C#CCl 109.6, C-Cl in Clc1nc(C2CC2)cs1 91.1
ΔH = 192.6 - 200.7 = -8.1 kcal/mol

C#Cc1nc(Cl)cs1 + BrBr → C#CBr + Clc1csc(Br)n1
Broken: C-C in C#Cc1nc(Cl)cs1 137.3, Br-Br in BrBr 46.0
Formed: C-Br in C#CBr 95.3, C-Br in Clc1csc(Br)n1 78.6
ΔH = 183.3 - 173.9 = 9.4 kcal/mol